## Torsional profiles of N#CC[C@@H]1COC(=O)C1, calculated (gas phase, the rest relaxed at each angle, atoms numbered as in the SMILES, hydrogens last, ±0.4 kJ/mol)

C2-C3-C4-C5 angle (degrees),torsional energy (kJ/mol)
0,21
15,20
30,15
45,11
60,9
75,12
90,17
105,22
120,22
135,16
150,8
165,2
180,1
195,4
210,10
225,15
240,16
255,12
270,5
285,1
300,0
315,4
330,11
345,18